Geometry and vibrations of O=C1NC(=O)[C@@H]([N+](=O)[O-])[C@@H]1CO, C5H6N2O5, computed (isolated molecules, Å, at the energy minimum)

18
O=C1NC(=O)[C@@H]([N+](=O)[O-])[C@@H]1CO C5H6N2O5
H 1.26 -1.13 2.01
C 0.02 -0.01 0.71
H -0.41 0.63 1.48
N -0.26 2.18 -0.49
C -0.00 0.72 -0.64
O -1.60 0.48 -2.47
H -2.32 -1.61 -1.03
H 2.67 -1.73 0.30
O -1.15 -2.07 1.29
H 2.03 0.33 1.35
C -0.96 -1.17 0.52
H 0.92 0.60 -1.20
O 1.88 -1.27 0.03
O 0.53 2.94 -1.02
N -1.59 -0.99 -0.70
O -1.24 2.50 0.15
C 1.38 -0.51 1.12
C -1.17 0.10 -1.42

Vibrational wavenumbers, cm⁻¹: 24, 39, 107, 138, 146, 162, 211, 260, 270, 362, 438, 514, 561, 571, 624, 652, 663, 724, 762, 794, 868, 944, 958, 996, 1045, 1117, 1140, 1192, 1206, 1245, 1277, 1285, 1345, 1347, 1379, 1382, 1403, 1452, 1522, 1622, 1819, 1863, 3032, 3088, 3089, 3150, 3623, 3867
Zero-point energy: 337 kJ/mol
Entropy at 298.15 K (vibrations below 60 cm^-1 counted as 60): 434.9 J/(mol K)
Rotational constants (GHz): 1.311, 0.824, 0.663